# Effects of one substituent (calculated, isolated molecules, 298.15 K, machine-learned potential, ±0.4 kcal/mol)

## Addition of hydrogen cyanide to the carbonyl group with C#N

substituent: molecule; product; reaction enthalpy (kcal/mol)
- H: O=CC[N+](=O)[O-]; N#CC(O)C[N+](=O)[O-]; -15.1
- difluoromethyl: O=C(C[N+](=O)[O-])C(F)F; N#CC(O)(C[N+](=O)[O-])C(F)F; -14.8
- propargyl: C#CCC(=O)C[N+](=O)[O-]; C#CCC(O)(C#N)C[N+](=O)[O-]; -13.1
- benzyl: O=C(Cc1ccccc1)C[N+](=O)[O-]; N#CC(O)(Cc1ccccc1)C[N+](=O)[O-]; -12.9
- cyanomethyl: N#CCC(=O)C[N+](=O)[O-]; N#CCC(O)(C#N)C[N+](=O)[O-]; -12.8
- ethynyl: C#CC(=O)C[N+](=O)[O-]; C#CC(O)(C#N)C[N+](=O)[O-]; -9.7

## Bond dissociation enthalpy

substituent: molecule; product; bond dissociation enthalpy (kcal/mol)
- acetamido: CC(=O)NC(CO)CCN; CC(=O)NC(C[O])CCN + [H]; 105.5
- hydroxy: NCCC(O)CO; NCCC(O)C[O] + [H]; 106.4
- 2-oxopropyl: CC(=O)CC(CO)CCN; CC(=O)CC(C[O])CCN + [H]; 106.8
- carboxymethyl: NCCC(CO)CC(=O)O; NCCC(C[O])CC(=O)O + [H]; 106.9
- fluoro: NCCC(F)CO; NCCC(F)C[O] + [H]; 107.0
- H: NCCCCO; NCCCC[O] + [H]; 107.6
- phenoxy: NCCC(CO)Oc1ccccc1; NCCC(C[O])Oc1ccccc1 + [H]; 108.3
- trifluoromethoxy: NCCC(CO)OC(F)(F)F; NCCC(C[O])OC(F)(F)F + [H]; 108.8

- vinyl: C=CC[SiH2]c1ccc(C(F)(F)F)cc1; C=C[CH][SiH2]c1ccc(C(F)(F)F)cc1 + [H]; 86.3
- aminomethyl: NCC[SiH2]c1ccc(C(F)(F)F)cc1; NC[CH][SiH2]c1ccc(C(F)(F)F)cc1 + [H]; 97.2
- ethyl: CCC[SiH2]c1ccc(C(F)(F)F)cc1; CC[CH][SiH2]c1ccc(C(F)(F)F)cc1 + [H]; 97.6
- allyl: C=CCC[SiH2]c1ccc(C(F)(F)F)cc1; C=CC[CH][SiH2]c1ccc(C(F)(F)F)cc1 + [H]; 97.8
- chloromethyl: FC(F)(F)c1ccc([SiH2]CCCl)cc1; FC(F)(F)c1ccc([SiH2][CH]CCl)cc1 + [H]; 97.9
- H: C[SiH2]c1ccc(C(F)(F)F)cc1; [CH2][SiH2]c1ccc(C(F)(F)F)cc1 + [H]; 101.7